Conformers (calculated, gas phase, atoms numbered as in the SMILES, hydrogens last, from a machine-learned potential, ±0.004 eV):

CC[C@]1(NC2CCCCC2)CC[C@@H]2CC[C@@H]2C1

conformer: shape | ΔE (eV)
1: C1-C2-C3-N4 -177°; C2-C3-N4-C5 64°; C3-N4-C5-C6 133° | 0.000
2: C1-C2-C3-N4 61°; C2-C3-N4-C5 41°; C3-N4-C5-C6 71° | 0.029
3: C1-C2-C3-N4 -62°; C2-C3-N4-C5 -37°; C3-N4-C5-C6 164° | 0.086
4: C1-C2-C3-N4 63°; C2-C3-N4-C5 68°; C3-N4-C5-C6 140° | 0.109
5: C1-C2-C3-N4 48°; C2-C3-N4-C5 93°; C3-N4-C5-C6 166° | 0.119

CC[C@]1(N[C@H]2CCN[C@@H]2CCc2ccc[nH]2)COCCC[C@H]1S

1: C1-C2-C3-N4 -69°; C2-C3-N4-C5 -60°; C3-N4-C5-C6 97°; N8-C9-C10-C11 -74°; C9-C10-C11-C12 56° | 0.000
2: C1-C2-C3-N4 65°; C2-C3-N4-C5 -99°; C3-N4-C5-C6 162°; N8-C9-C10-C11 166°; C9-C10-C11-C12 -59° | 0.034
3: C1-C2-C3-N4 66°; C2-C3-N4-C5 67°; C3-N4-C5-C6 150°; N8-C9-C10-C11 -62°; C9-C10-C11-C12 174° | 0.065
4: C1-C2-C3-N4 -66°; C2-C3-N4-C5 -145°; C3-N4-C5-C6 83°; N8-C9-C10-C11 78°; C9-C10-C11-C12 -83°; hydrogen bond N16-H···N8 1.99 Å | 0.075

CC[C@]1(N[C@@H]2CCN[C@H]2CCc2ccc[nH]2)COCCC[C@H]1S

1: C1-C2-C3-N4 -61°; C2-C3-N4-C5 -173°; C3-N4-C5-C6 -151°; N8-C9-C10-C11 -50°; C9-C10-C11-C12 -50°; hydrogen bond N16-H···N8 2.23 Å | 0.000
2: C1-C2-C3-N4 66°; C2-C3-N4-C5 63°; C3-N4-C5-C6 -91°; N8-C9-C10-C11 55°; C9-C10-C11-C12 57° | 0.025
3: C1-C2-C3-N4 62°; C2-C3-N4-C5 42°; C3-N4-C5-C6 179°; N8-C9-C10-C11 70°; C9-C10-C11-C12 -87°; hydrogen bond N16-H···N8 1.91 Å | 0.026
4: C1-C2-C3-N4 64°; C2-C3-N4-C5 65°; C3-N4-C5-C6 -89°; N8-C9-C10-C11 60°; C9-C10-C11-C12 171° | 0.089
5: C1-C2-C3-N4 62°; C2-C3-N4-C5 40°; C3-N4-C5-C6 175°; N8-C9-C10-C11 63°; C9-C10-C11-C12 -170° | 0.129

CC[C@]1(NCNC(C)=O)C[C@@H]2S[C@@H]2N1C(F)(F)C(F)(F)C(F)F

1: C1-C2-C3-N4 173°; C2-C3-N4-C5 167°; C3-N4-C5-N6 167°; N4-C5-N6-C7 68°; C5-N6-C7-C8 -175° | 0.000
2: C1-C2-C3-N4 -48°; C2-C3-N4-C5 -180°; C3-N4-C5-N6 143°; N4-C5-N6-C7 -82°; C5-N6-C7-C8 172° | 0.040
3: C1-C2-C3-N4 -166°; C2-C3-N4-C5 -55°; C3-N4-C5-N6 -162°; N4-C5-N6-C7 73°; C5-N6-C7-C8 -174° | 0.047
4: C1-C2-C3-N4 64°; C2-C3-N4-C5 174°; C3-N4-C5-N6 85°; N4-C5-N6-C7 -150°; C5-N6-C7-C8 7° | 0.063
5: C1-C2-C3-N4 -163°; C2-C3-N4-C5 -39°; C3-N4-C5-N6 -60°; N4-C5-N6-C7 -67°; C5-N6-C7-C8 -174° | 0.108

CC[C@]1(NCOc2cnccn2)CO[C@H](OC)[C@@H](C(=O)O)C1

1: C1-C2-C3-N4 69°; C2-C3-N4-C5 -166°; C3-N4-C5-O6 70°; N4-C5-O6-C7 69°; C5-O6-C7-C8 180°; C2 on C3 axial; N4 on C3 equatorial; O16 on C15 equatorial; C19 on C18 equatorial | 0.000
2: C1-C2-C3-N4 -67°; C2-C3-N4-C5 -56°; C3-N4-C5-O6 99°; N4-C5-O6-C7 -179°; C5-O6-C7-C8 177°; C2 on C3 axial; N4 on C3 equatorial; O16 on C15 equatorial; C19 on C18 equatorial | 0.130
3: C1-C2-C3-N4 -168°; C2-C3-N4-C5 -46°; C3-N4-C5-O6 -63°; N4-C5-O6-C7 180°; C5-O6-C7-C8 180°; C2 on C3 axial; N4 on C3 equatorial; O16 on C15 equatorial; C19 on C18 equatorial | 0.195
4: C1-C2-C3-N4 -52°; C2-C3-N4-C5 -174°; C3-N4-C5-O6 -111°; N4-C5-O6-C7 -69°; C5-O6-C7-C8 174° | 0.208
5: C1-C2-C3-N4 -60°; C2-C3-N4-C5 -54°; C3-N4-C5-O6 75°; N4-C5-O6-C7 -176°; C5-O6-C7-C8 -179° | 0.240

CC[C@]1(NN)C[C@](F)(C(C)C)CN1

1: C1-C2-C3-N4 63°; C2-C3-N4-N5 75°; C3-N4-N5-H20 -144°; C6-C7-C9-C10 53° | 0.000
2: C1-C2-C3-N4 -60°; C2-C3-N4-N5 172°; C3-N4-N5-H20 -28°; C6-C7-C9-C10 59°; hydrogen bond N5-H···N13 2.27 Å | 0.002
3: C1-C2-C3-N4 59°; C2-C3-N4-N5 169°; C3-N4-N5-H20 -27°; C6-C7-C9-C10 176°; hydrogen bond N5-H···N13 2.26 Å | 0.034
4: C1-C2-C3-N4 -175°; C2-C3-N4-N5 170°; C3-N4-N5-H20 87°; C6-C7-C9-C10 58°; hydrogen bond N5-H···N13 2.27 Å | 0.035
5: C1-C2-C3-N4 -63°; C2-C3-N4-N5 -71°; C3-N4-N5-H20 149°; C6-C7-C9-C10 -57° | 0.054